Electron affinities of radicals (computed, gas phase, 298.15 K, from a machine-learned potential, ±3 kJ/mol)

radical: anion; electron affinity (kJ/mol)
[CH2]S(=O)(=O)c1cccc(OCO)c1: [CH2-]S(=O)(=O)c1cccc(OCO)c1; 229.2
CP(C)[CH]C(=O)C=C(O)c1ccc(N)cc1: CP(C)[CH-]C(=O)C=C(O)c1ccc(N)cc1; 230.5
CP(C)CC(=O)C=C([O])c1ccc(N)cc1: CP(C)CC(=O)C=C([O-])c1ccc(N)cc1; 282.2
CP(C)CC(=O)C=C(O)c1ccc([NH])cc1: CP(C)CC(=O)C=C(O)c1ccc([NH-])cc1; 253.8